Conformers of CC(C)C[C@@H](C)C(C)(C)C (calculated, gas phase, atoms numbered as in the SMILES, hydrogens last, ±0.004 eV)

conformer: shape | ΔE (eV)
1: C1-C2-C4-C5 58°; C2-C4-C5-C6 56°; C4-C5-C7-C8 55° | 0.000
2: C1-C2-C4-C5 170°; C2-C4-C5-C6 118°; C4-C5-C7-C8 -65° | 0.047
3: C1-C2-C4-C5 -58°; C2-C4-C5-C6 98°; C4-C5-C7-C8 -57° | 0.076
4: C1-C2-C4-C5 139°; C2-C4-C5-C6 57°; C4-C5-C7-C8 -66° | 0.096
5: C1-C2-C4-C5 -179°; C2-C4-C5-C6 171°; C4-C5-C7-C8 -43° | 0.101